Bond lengths and angles, computed (gas phase, atoms numbered as in the SMILES, hydrogens last)

O/N=C\[C@@H]1CN[C@@H]2CSC[C@@H]12:

bond: length (Å)
- O1-N2: 1.406
- N2=C3: 1.276
- C3-C4: 1.492
- C4-C5: 1.547
- C5-N6: 1.486
- N6-C7: 1.456
- C7-C8: 1.513
- C8-S9: 1.838
- S9-C10: 1.844
- C10-C11: 1.509
- C11-C4: 1.529
- C11-C7: 1.514
- O1-H12: 0.960
- C3-H13: 1.084
- C4-H14: 1.091
- C5-H15: 1.091
- C5-H16: 1.092
- N6-H17: 1.009
- C7-H18: 1.100
- C8-H19: 1.087
- C8-H20: 1.088
- C10-H21: 1.088
- C10-H22: 1.086
- C11-H23: 1.096

angle: value (degrees)
- O1-N2-C3: 111.2
- N2-C3-C4: 126.8
- C3-C4-C5: 113.4
- C3-C4-C11: 114.2
- C5-C4-C11: 100.8
- C4-C5-N6: 106.4
- C5-N6-C7: 106.6
- N6-C7-C8: 119.5
- N6-C7-C11: 102.6
- C8-C7-C11: 105.2
- C7-C8-S9: 102.9
- C8-S9-C10: 94.9
- S9-C10-C11: 103.2
- C10-C11-C4: 123.3

O/N=C\[C@@H]1CN[C@H]2CSC[C@@H]12:

bond: length (Å)
- O1-N2: 1.406
- N2=C3: 1.276
- C3-C4: 1.491
- C4-C5: 1.524
- C5-N6: 1.458
- N6-C7: 1.464
- C7-C8: 1.529
- C8-S9: 1.809
- S9-C10: 1.810
- C10-C11: 1.528
- C11-C4: 1.546
- C11-C7: 1.554
- O1-H12: 0.960
- C3-H13: 1.084
- C4-H14: 1.090
- C5-H15: 1.089
- C5-H16: 1.101
- N6-H17: 1.010
- C7-H18: 1.095
- C8-H19: 1.090
- C8-H20: 1.088
- C10-H21: 1.087
- C10-H22: 1.090
- C11-H23: 1.090

angle: value (degrees)
- O1-N2-C3: 111.0
- N2-C3-C4: 126.9
- C3-C4-C5: 113.7
- C3-C4-C11: 113.5
- C5-C4-C11: 102.5
- C4-C5-N6: 101.7
- C5-N6-C7: 106.4
- N6-C7-C8: 113.1
- N6-C7-C11: 104.5
- C8-C7-C11: 108.8
- C7-C8-S9: 105.7
- C8-S9-C10: 89.2
- S9-C10-C11: 105.4
- C10-C11-C4: 115.6

CC(=O)/C=C/C=N\CCl:

bond: length (Å)
- C1-C2: 1.506
- C2=O3: 1.215
- C2-C4: 1.483
- C4=C5: 1.342
- C5-C6: 1.462
- C6=N7: 1.278
- N7-C8: 1.443
- C8-Cl9: 1.796
- C1-H10: 1.085
- C1-H11: 1.090
- C1-H12: 1.090
- C4-H13: 1.084
- C5-H14: 1.081
- C6-H15: 1.088
- C8-H16: 1.082
- C8-H17: 1.089

angle: value (degrees)
- C1-C2-O3: 121.8
- C1-C2-C4: 119.0
- O3-C2-C4: 119.1
- C2-C4-C5: 124.4
- C4-C5-C6: 120.6
- C5-C6-N7: 128.2
- C6-N7-C8: 118.5
- N7-C8-Cl9: 112.3

C=C/C=C(\[SiH3])C=O:

bond: length (Å)
- C1=C2: 1.340
- C2-C3: 1.449
- C3=C4: 1.352
- C4-Si5: 1.873
- C4-C6: 1.472
- C6=O7: 1.214
- C1-H8: 1.080
- C1-H9: 1.082
- C2-H10: 1.081
- C3-H11: 1.090
- Si5-H12: 1.472
- Si5-H13: 1.476
- Si5-H14: 1.472
- C6-H15: 1.106

angle: value (degrees)
- C1-C2-C3: 121.8
- C2-C3-C4: 127.2
- C3-C4-Si5: 129.1
- C3-C4-C6: 116.3
- Si5-C4-C6: 114.6
- C4-C6-O7: 123.1

C=C(C)C[SiH2]NC(C)=O:

bond: length (Å)
- C1=C2: 1.337
- C2-C3: 1.500
- C2-C4: 1.501
- C4-Si5: 1.870
- Si5-N6: 1.749
- N6-C7: 1.368
- C7-C8: 1.506
- C7=O9: 1.220
- C1-H10: 1.082
- C1-H11: 1.082
- C3-H12: 1.092
- C3-H13: 1.088
- C3-H14: 1.092
- C4-H15: 1.090
- C4-H16: 1.094
- Si5-H17: 1.472
- Si5-H18: 1.478
- N6-H19: 1.006
- C8-H20: 1.088
- C8-H21: 1.084
- C8-H22: 1.090

angle: value (degrees)
- C1-C2-C3: 122.0
- C1-C2-C4: 121.7
- C3-C2-C4: 116.3
- C2-C4-Si5: 112.5
- C4-Si5-N6: 111.4
- Si5-N6-C7: 119.5
- N6-C7-C8: 116.9
- N6-C7-O9: 120.2
- C8-C7-O9: 122.9

CN(CC(=O)c1onc2ccncc12)c1ccccc1:

bond: length (Å)
- C1-N2: 1.451
- N2-C3: 1.433
- C3-C4: 1.524
- C4=O5: 1.211
- C4-C6: 1.476
- C6:O7: 1.341
- O7:N8: 1.388
- N8:C9: 1.326
- C9:C10: 1.421
- C10:C11: 1.362
- C11:N12: 1.383
- N12:C13: 1.303
- C13:C14: 1.425
- N2-C15: 1.396
- C15:C16: 1.404
- C16:C17: 1.388
- C17:C18: 1.389
- C18:C19: 1.389
- C19:C20: 1.389
- C14:C6: 1.373
- C20:C15: 1.403
- C14:C9: 1.421
- C1-H21: 1.087
- C1-H22: 1.088
- C1-H23: 1.093
- C3-H24: 1.092
- C3-H25: 1.090
- C10-H26: 1.079
- C11-H27: 1.080
- C13-H28: 1.082
- C16-H29: 1.080
- C17-H30: 1.081
- C18-H31: 1.080
- C19-H32: 1.081
- C20-H33: 1.078

angle: value (degrees)
- C1-N2-C3: 116.0
- C1-N2-C15: 118.0
- C3-N2-C15: 118.0
- N2-C3-C4: 113.5
- C3-C4-O5: 123.0
- C3-C4-C6: 117.8
- O5-C4-C6: 119.2
- C4-C6-O7: 118.7
- C4-C6-C14: 132.3
- O7-C6-C14: 109.0
- C6-O7-N8: 110.7
- O7-N8-C9: 104.5
- N8-C9-C10: 128.9
- N8-C9-C14: 112.2